Geometry and vibrations, calculated (isolated molecules, Å, at the energy minimum)

**Cc1cc(NS(=O)(=O)[C@]23CCC[C@H]2NCOC3)nc(C#CNN)n1, C14H20N6O3S**

44
Cc1cc(NS(=O)(=O)[C@]23CCC[C@H]2NCOC3)nc(C#CNN)n1 C14H20N6O3S
C -0.091 3.722 -1.710
C 0.787 2.618 -1.211
C 0.277 1.351 -0.965
C 1.191 0.402 -0.519
N 0.858 -0.914 -0.189
S -0.441 -1.797 -0.688
O 0.032 -3.145 -0.727
O -1.004 -1.191 -1.848
C -1.613 -1.686 0.664
C -1.056 -2.439 1.888
C -1.721 -3.815 1.835
C -3.125 -3.501 1.333
C -2.918 -2.451 0.241
N -4.062 -1.565 0.098
C -3.743 -0.375 -0.624
O -2.691 0.421 -0.029
C -1.982 -0.239 0.991
N 2.478 0.671 -0.327
C 2.859 1.928 -0.591
C 4.240 2.230 -0.389
C 5.413 2.476 -0.222
N 6.693 2.820 -0.009
N 7.162 4.030 -0.597
N 2.079 2.920 -1.026
H 0.199 3.984 -2.727
H -1.137 3.428 -1.705
H 0.044 4.608 -1.094
H -0.767 1.123 -1.113
H 1.659 -1.483 0.048
H 0.031 -2.483 1.900
H -1.371 -1.904 2.787
H -1.719 -4.315 2.801
H -1.196 -4.446 1.119
H -3.669 -4.367 0.966
H -3.714 -3.057 2.143
H -2.759 -2.942 -0.721
H -4.464 -1.348 1.000
H -4.618 0.268 -0.684
H -3.408 -0.651 -1.623
H -2.571 -0.277 1.915
H -1.097 0.362 1.200
H 7.363 2.079 -0.128
H 6.690 4.172 -1.483
H 6.883 4.783 0.018

Frequencies (harmonic, cm-1): 16, 36, 39, 49, 59, 74, 81, 98, 118, 138, 156, 183, 194, 202, 211, 222, 235, 252, 266, 281, 286, 323, 327, 358, 375, 402, 418, 443, 454, 462, 493, 509, 531, 547, 561, 578, 584, 594, 606, 670, 681, 691, 704, 712, 772, 800, 829, 860, 880, 884, 889, 900, 918, 938, 964, 973, 995, 1013, 1020, 1041, 1049, 1056, 1064, 1084, 1115, 1134, 1144, 1162, 1175, 1198, 1201, 1215, 1220, 1229, 1230, 1249, 1270, 1297, 1304, 1328, 1332, 1345, 1349, 1359, 1366, 1389, 1395, 1400, 1412, 1425, 1431, 1453, 1470, 1486, 1486, 1490, 1495, 1498, 1505, 1512, 1518, 1528, 1607, 1629, 1691, 2301, 2986, 3020, 3043, 3052, 3058, 3072, 3072, 3090, 3116, 3118, 3126, 3128, 3130, 3147, 3226, 3473, 3533, 3569, 3578, 3610
Zero-point energy: 9.710 eV
Entropy at 298.15 K (vibrations below 60 cm^-1 counted as 60): 664.4 J/(mol K)
Rotational constants (GHz): 0.502, 0.106, 0.094

**Cc1cc(NS(=O)(=O)[C@]23CCC[C@@H]2NCOC3)nc(C#CNN)n1, C14H20N6O3S**

44
Cc1cc(NS(=O)(=O)[C@]23CCC[C@@H]2NCOC3)nc(C#CNN)n1 C14H20N6O3S
C 3.324 -1.936 2.517
C 2.578 -1.551 1.280
C 1.247 -1.891 1.098
C 0.662 -1.459 -0.086
N -0.664 -1.739 -0.436
S -1.999 -1.687 0.523
O -1.649 -2.276 1.775
O -3.018 -2.258 -0.298
C -2.468 0.039 0.861
C -3.993 0.024 1.046
C -4.578 0.204 -0.387
C -3.400 0.592 -1.312
C -2.351 1.040 -0.312
N -1.014 1.386 -0.728
C -0.257 1.769 0.434
O -0.287 0.819 1.502
C -1.601 0.593 1.985
N 1.323 -0.781 -1.017
C 2.613 -0.523 -0.748
C 3.334 0.210 -1.739
C 3.928 0.842 -2.583
N 4.656 1.498 -3.499
N 5.881 2.090 -3.080
N 3.272 -0.864 0.358
H 4.165 -2.576 2.254
H 3.729 -1.043 2.989
H 2.683 -2.457 3.223
H 0.686 -2.447 1.830
H -0.870 -1.558 -1.409
H -4.252 0.874 1.680
H -4.360 -0.875 1.535
H -5.048 -0.714 -0.723
H -5.334 0.987 -0.382
H -3.062 -0.269 -1.888
H -3.651 1.388 -2.009
H -2.749 1.958 0.144
H -0.534 0.645 -1.224
H -0.660 2.717 0.808
H 0.790 1.884 0.172
H -1.519 -0.084 2.830
H -2.051 1.538 2.318
H 4.140 2.117 -4.101
H 5.781 2.416 -2.125
H 6.577 1.357 -3.078

Frequencies (harmonic, cm-1): 18, 28, 40, 50, 55, 76, 85, 114, 131, 159, 167, 175, 200, 210, 221, 235, 257, 262, 277, 286, 313, 331, 334, 360, 368, 417, 440, 443, 455, 484, 496, 521, 544, 548, 571, 575, 595, 604, 637, 658, 675, 684, 700, 720, 772, 798, 819, 844, 858, 882, 902, 913, 916, 944, 963, 995, 998, 1014, 1023, 1041, 1046, 1055, 1064, 1084, 1114, 1121, 1163, 1166, 1173, 1187, 1200, 1208, 1220, 1235, 1244, 1256, 1259, 1288, 1292, 1329, 1332, 1339, 1343, 1349, 1373, 1385, 1397, 1404, 1415, 1422, 1430, 1450, 1469, 1483, 1484, 1488, 1493, 1496, 1499, 1506, 1507, 1521, 1605, 1632, 1691, 2298, 2960, 2984, 3007, 3052, 3052, 3067, 3077, 3119, 3122, 3126, 3138, 3144, 3146, 3147, 3245, 3473, 3529, 3569, 3573, 3612
Zero-point energy: 9.724 eV
Entropy at 298.15 K (vibrations below 60 cm^-1 counted as 60): 654.4 J/(mol K)
Rotational constants (GHz): 0.392, 0.143, 0.122

**Cc1cc(Nc2nnn[nH]2)cc([P@](C)CNO)c1CO, C11H17N6O2P**

37
Cc1cc(Nc2nnn[nH]2)cc([P@](C)CNO)c1CO C11H17N6O2P
C -1.715 -1.039 2.689
C -1.187 -0.812 1.299
C -0.776 -1.899 0.537
C -0.271 -1.718 -0.749
N 0.132 -2.820 -1.526
C 0.991 -3.788 -1.090
N 1.521 -4.717 -1.857
N 2.309 -5.460 -1.031
N 2.274 -5.029 0.174
N 1.434 -3.958 0.164
C -0.198 -0.437 -1.282
C -0.626 0.670 -0.546
P -0.526 2.374 -1.236
C -0.148 2.069 -3.006
C 1.212 2.800 -0.732
N 1.349 3.018 0.704
O 0.727 4.267 1.025
C -1.129 0.482 0.754
C -1.564 1.650 1.601
O -0.538 2.060 2.504
H -2.785 -0.830 2.740
H -1.564 -2.072 2.994
H -1.218 -0.386 3.404
H -0.898 -2.900 0.932
H 0.166 -2.690 -2.523
H 1.277 -3.413 0.992
H 0.206 -0.316 -2.278
H -0.982 1.551 -3.475
H 0.770 1.504 -3.173
H -0.046 3.041 -3.489
H 1.503 3.690 -1.300
H 1.882 1.977 -0.994
H 2.330 3.179 0.906
H 0.089 4.017 1.707
H -2.419 1.379 2.217
H -1.868 2.481 0.960
H 0.285 2.078 1.984

Frequencies (harmonic, cm-1): 19, 39, 51, 53, 75, 94, 123, 136, 156, 163, 176, 205, 218, 242, 244, 249, 265, 292, 313, 326, 340, 364, 391, 459, 469, 480, 498, 508, 524, 531, 556, 598, 659, 680, 713, 720, 740, 744, 784, 796, 818, 842, 865, 881, 900, 905, 907, 936, 983, 1005, 1024, 1031, 1043, 1047, 1064, 1072, 1074, 1087, 1129, 1166, 1224, 1233, 1248, 1260, 1277, 1295, 1309, 1324, 1330, 1365, 1387, 1397, 1419, 1433, 1454, 1468, 1470, 1473, 1482, 1487, 1495, 1505, 1518, 1535, 1542, 1615, 1644, 1659, 3001, 3030, 3037, 3041, 3070, 3108, 3110, 3116, 3132, 3133, 3172, 3186, 3483, 3546, 3625, 3673, 3722
Zero-point energy: 8.047 eV
Entropy at 298.15 K (vibrations below 60 cm^-1 counted as 60): 607.5 J/(mol K)
Rotational constants (GHz): 0.523, 0.168, 0.148

**Cc1cc(O)c(C(F)F)c(C(=O)Nc2nccc(Br)c2O)c1, C14H11BrF2N2O3**

33
Cc1cc(O)c(C(F)F)c(C(=O)Nc2nccc(Br)c2O)c1 C14H11BrF2N2O3
C -1.926 -0.207 3.939
C -2.080 -0.135 2.447
C -3.319 0.067 1.865
C -3.467 0.108 0.479
O -4.720 0.334 0.027
C -2.360 -0.060 -0.360
C -2.531 0.083 -1.841
F -2.852 1.374 -2.147
F -3.603 -0.667 -2.264
C -1.103 -0.261 0.233
C 0.116 -0.477 -0.605
O 0.103 -1.191 -1.608
N 1.219 0.165 -0.156
C 2.501 0.289 -0.745
N 3.084 1.436 -0.412
C 4.317 1.677 -0.852
C 5.017 0.783 -1.646
C 4.402 -0.413 -1.978
Br 5.305 -1.674 -3.030
C 3.115 -0.709 -1.522
O 2.583 -1.906 -1.792
C -0.969 -0.295 1.616
H -1.668 -1.219 4.249
H -1.131 0.455 4.279
H -2.847 0.077 4.441
H -4.206 0.197 2.471
H -4.762 0.197 -0.924
H -1.670 -0.212 -2.425
H 1.076 0.865 0.556
H 4.757 2.617 -0.554
H 6.014 1.004 -1.996
H 1.604 -1.815 -1.798
H 0.001 -0.487 2.056

Frequencies (harmonic, cm-1): 12, 21, 25, 37, 54, 71, 89, 111, 120, 167, 187, 216, 220, 228, 249, 274, 294, 298, 319, 337, 354, 410, 434, 467, 500, 515, 538, 552, 570, 575, 579, 586, 610, 636, 671, 682, 753, 763, 782, 805, 809, 827, 839, 852, 878, 910, 935, 968, 988, 1015, 1050, 1055, 1066, 1096, 1114, 1172, 1182, 1204, 1228, 1253, 1271, 1278, 1313, 1324, 1353, 1369, 1382, 1416, 1421, 1422, 1464, 1469, 1495, 1508, 1513, 1539, 1558, 1613, 1621, 1632, 1670, 1702, 3045, 3113, 3138, 3181, 3195, 3197, 3201, 3224, 3347, 3594, 3815
Zero-point energy: 6.443 eV
Entropy at 298.15 K (vibrations below 60 cm^-1 counted as 60): 618.6 J/(mol K)
Rotational constants (GHz): 0.465, 0.094, 0.086

**Cc1cc(O)c2ccc(S(N)(=O)=O)cc2c1, C11H11NO3S**

27
Cc1cc(O)c2ccc(S(N)(=O)=O)cc2c1 C11H11NO3S
C 0.757 2.734 3.058
C 0.834 1.793 1.891
C 2.107 1.446 1.371
C 2.227 0.594 0.305
O 3.428 0.236 -0.228
C 1.078 0.030 -0.310
C 1.176 -0.843 -1.420
C 0.047 -1.363 -1.996
C -1.218 -1.026 -1.464
S -2.665 -1.736 -2.182
N -2.780 -3.257 -1.583
O -2.420 -1.890 -3.577
O -3.792 -1.030 -1.674
C -1.345 -0.177 -0.395
C -0.192 0.378 0.211
C -0.290 1.264 1.313
H 1.203 3.697 2.809
H 1.299 2.334 3.915
H -0.275 2.903 3.356
H 2.997 1.866 1.825
H 4.129 0.678 0.257
H 2.153 -1.081 -1.813
H 0.107 -2.004 -2.863
H -2.033 -3.863 -1.890
H -2.932 -3.281 -0.585
H -2.329 0.079 -0.025
H -1.271 1.519 1.694

Frequencies (harmonic, cm-1): 33, 64, 94, 120, 125, 172, 210, 237, 242, 286, 299, 313, 331, 362, 413, 442, 444, 465, 500, 520, 551, 565, 572, 604, 612, 652, 666, 686, 778, 779, 844, 848, 868, 872, 933, 938, 990, 995, 1022, 1065, 1086, 1089, 1114, 1164, 1186, 1201, 1210, 1257, 1267, 1308, 1374, 1411, 1420, 1425, 1440, 1453, 1492, 1492, 1505, 1558, 1592, 1626, 1644, 1687, 3039, 3102, 3134, 3154, 3180, 3198, 3200, 3220, 3536, 3655, 3842
Zero-point energy: 5.627 eV
Entropy at 298.15 K (vibrations below 60 cm^-1 counted as 60): 497.0 J/(mol K)
Rotational constants (GHz): 1.074, 0.262, 0.221